**Calculated conformers (gas phase, atoms numbered as in the SMILES, hydrogens last, ±0.004 eV)**

**CC(C)(C)/C=C(\O)Cc1cccs1**

| conformer | shape | energy above the lowest (eV) |
| --- | --- | --- |
| 1 | C1-C2-C5-C6 60°; C5-C6-O7-H24 -161°; C5-C6-C8-C9 128°; C6-C8-C9-C10 109° | 0.000 |
| 2 | C1-C2-C5-C6 178°; C5-C6-O7-H24 -163°; C5-C6-C8-C9 126°; C6-C8-C9-C10 -76° | 0.038 |
| 3 | C1-C2-C5-C6 10°; C5-C6-O7-H24 -161°; C5-C6-C8-C9 129°; C6-C8-C9-C10 115° | 0.050 |
| 4 | C1-C2-C5-C6 120°; C5-C6-O7-H24 0°; C5-C6-C8-C9 -4°; C6-C8-C9-C10 91° | 0.059 |
| 5 | C1-C2-C5-C6 121°; C5-C6-O7-H24 -162°; C5-C6-C8-C9 125°; C6-C8-C9-C10 -64° | 0.090 |

**CC(C)(C)C/C(O)=C/[C@@H]1CO1**

| conformer | shape | energy above the lowest (eV) |
| --- | --- | --- |
| 1 | C1-C2-C5-C6 -177°; C2-C5-C6-O7 82°; C5-C6-O7-H23 -177°; C6-C8-C9-C10 64°; hydrogen bond O7-H···O11 1.81 Å | 0.000 |
| 2 | C1-C2-C5-C6 -61°; C2-C5-C6-O7 79°; C5-C6-O7-H23 -177°; C6-C8-C9-C10 64°; hydrogen bond O7-H···O11 1.81 Å | 0.000 |
| 3 | C1-C2-C5-C6 -175°; C2-C5-C6-O7 -73°; C5-C6-O7-H23 -177°; C6-C8-C9-C10 65°; hydrogen bond O7-H···O11 1.80 Å | 0.001 |
| 4 | C1-C2-C5-C6 -65°; C2-C5-C6-O7 -177°; C5-C6-O7-H23 -177°; C6-C8-C9-C10 64°; hydrogen bond O7-H···O11 1.79 Å | 0.142 |
| 5 | C1-C2-C5-C6 62°; C2-C5-C6-O7 77°; C5-C6-O7-H23 4°; C6-C8-C9-C10 -153° | 0.184 |

**CC(C)(C)C/C(O)=C\[C@@H]1CO1**

| conformer | shape | energy above the lowest (eV) |
| --- | --- | --- |
| 1 | C1-C2-C5-C6 56°; C2-C5-C6-O7 -86°; C5-C6-O7-H23 -180°; C6-C8-C9-C10 -151° | 0.000 |
| 2 | C1-C2-C5-C6 176°; C2-C5-C6-O7 -88°; C5-C6-O7-H23 179°; C6-C8-C9-C10 108° | 0.072 |
| 3 | C1-C2-C5-C6 50°; C2-C5-C6-O7 71°; C5-C6-O7-H23 180°; C6-C8-C9-C10 96° | 0.089 |
| 4 | C1-C2-C5-C6 47°; C2-C5-C6-O7 68°; C5-C6-O7-H23 179°; C6-C8-C9-C10 104° | 0.089 |
| 5 | C1-C2-C5-C6 -63°; C2-C5-C6-O7 -86°; C5-C6-O7-H23 -1°; C6-C8-C9-C10 100° | 0.094 |

**CC(C)(C)C/C(O)=C/CN**

| conformer | shape | energy above the lowest (eV) |
| --- | --- | --- |
| 1 | C1-C2-C5-C6 -64°; C2-C5-C6-O7 76°; C5-C6-O7-H22 -168°; C6-C8-C9-N10 -38°; C8-C9-N10-H26 -69°; hydrogen bond O7-H···N10 1.85 Å | 0.000 |
| 2 | C1-C2-C5-C6 -169°; C2-C5-C6-O7 -68°; C5-C6-O7-H22 168°; C6-C8-C9-N10 39°; C8-C9-N10-H26 -174°; hydrogen bond O7-H···N10 1.85 Å | 0.002 |
| 3 | C1-C2-C5-C6 -177°; C2-C5-C6-O7 173°; C5-C6-O7-H22 165°; C6-C8-C9-N10 42°; C8-C9-N10-H26 -175°; hydrogen bond O7-H···N10 1.84 Å | 0.137 |
| 4 | C1-C2-C5-C6 178°; C2-C5-C6-O7 79°; C5-C6-O7-H22 -179°; C6-C8-C9-N10 124°; C8-C9-N10-H26 -180° | 0.243 |
| 5 | C1-C2-C5-C6 -62°; C2-C5-C6-O7 79°; C5-C6-O7-H22 178°; C6-C8-C9-N10 -122°; C8-C9-N10-H26 180° | 0.245 |